**Acidities, calculated (gas phase, 298.15 K, from a machine-learned potential, ±2 kJ/mol)**

**CC(C)(C)CC=NCC(N)=O**

| ion formed | atom | deprotonation enthalpy (kJ/mol) |
| --- | --- | --- |
| CC(C)(C)CC=NCC([NH-])=O | N | 1491.9 |
| CC(C)(C)CC=N[CH-]C(N)=O | C | 1501.5 |

**CC(C)(C)CC=NCCO**

| ion formed | atom | deprotonation enthalpy (kJ/mol) |
| --- | --- | --- |
| CC(C)(C)CC=NCC[O-] | O | 1537.5 |

**CC(C)(C)CC=NCN**

| ion formed | atom | deprotonation enthalpy (kJ/mol) |
| --- | --- | --- |
| CC(C)(C)CC=NC[NH-] | N | 1632.4 |

**CC(C)(C)CC=NCO**

| ion formed | atom | deprotonation enthalpy (kJ/mol) |
| --- | --- | --- |
| CC(C)(C)CC=NC[O-] | O | 1526.6 |

**CC(C)(C)CC=NCS**

| ion formed | atom | deprotonation enthalpy (kJ/mol) |
| --- | --- | --- |
| CC(C)(C)CC=NC[S-] | S | 1460.8 |

**CC(C)(C)CC=NCS(C)(=O)=O**

| ion formed | atom | deprotonation enthalpy (kJ/mol) |
| --- | --- | --- |
| CC(C)(C)CC=N[CH-]S(C)(=O)=O | C | 1496.1 |
| [CH2-]S(=O)(=O)CN=CCC(C)(C)C | C | 1522.3 |

**CC(C)(C)CC=NC[N+](=O)[O-]**

| ion formed | atom | deprotonation enthalpy (kJ/mol) |
| --- | --- | --- |
| CC(C)(C)CC=N[CH-][N+](=O)[O-] | C | 1432.6 |